Relaxed molecules, computed positions (Å). Atoms in the order of the SMILES, hydrogens last

## CSCC(O)(O)C(F)(F)F

atom x y z
C1 1.960 1.778 0.197
S2 1.643 0.356 1.261
C3 -0.124 0.114 1.012
C4 -0.441 -0.642 -0.278
O5 0.349 -1.765 -0.455
O6 -0.321 0.263 -1.340
C7 -1.886 -1.166 -0.242
F8 -2.207 -1.736 -1.407
F9 -2.065 -2.066 0.722
F10 -2.744 -0.167 -0.030
H11 3.004 2.041 0.347
H12 1.779 1.539 -0.845
H13 1.335 2.615 0.503
H14 -0.464 -0.477 1.860
H15 -0.639 1.071 1.016
H16 1.240 -1.515 -0.164
H17 -0.416 -0.242 -2.154

## Nc1ccc(-c2ccc(-c3ccco3)[nH]2)cc1

atom x y z
N1 2.219 -3.450 -3.815
C2 1.471 -2.632 -2.964
C3 1.998 -1.436 -2.477
C4 1.275 -0.656 -1.585
C5 0.010 -1.047 -1.142
C6 -0.759 -0.238 -0.202
C7 -2.123 -0.126 -0.008
C8 -2.339 0.809 1.031
C9 -1.100 1.248 1.452
C10 -0.715 2.182 2.478
C11 -1.406 2.958 3.358
C12 -0.425 3.671 4.117
C13 0.782 3.278 3.647
O14 0.628 2.367 2.643
N15 -0.156 0.611 0.689
C16 -0.509 -2.249 -1.633
C17 0.203 -3.026 -2.530
H18 1.664 -4.047 -4.404
H19 2.917 -2.961 -4.349
H20 2.977 -1.111 -2.805
H21 1.697 0.284 -1.257
H22 -2.878 -0.639 -0.579
H23 -3.286 1.134 1.425
H24 -2.475 3.014 3.449
H25 -0.598 4.381 4.906
H26 1.794 3.531 3.899
H27 0.832 0.697 0.837
H28 -1.479 -2.585 -1.291
H29 -0.217 -3.958 -2.888

## O=[N+]([O-])c1ccc(C2=C[C@@H](OC(F)(F)F)C2)cc1

C10 [C@@H]: H22, O11, C16 clockwise seen from C9

atom x y z
O1 1.085 1.610 -5.422
N2 1.655 1.890 -4.377
O3 2.650 2.595 -4.292
C4 1.105 1.337 -3.134
C5 -0.020 0.526 -3.204
C6 -0.536 0.010 -2.028
C7 0.067 0.298 -0.797
C8 -0.462 -0.249 0.443
C9 -1.489 -1.062 0.763
C10 -1.268 -0.908 2.238
O11 -0.995 -2.160 2.884
C12 -0.934 -2.104 4.219
F13 -0.590 -3.294 4.674
F14 -0.038 -1.209 4.656
F15 -2.104 -1.766 4.773
C16 -0.024 -0.043 1.881
C17 1.198 1.116 -0.764
C18 1.727 1.643 -1.935
H19 -0.468 0.317 -4.163
H20 -1.414 -0.621 -2.060
H21 -2.238 -1.600 0.202
H22 -2.052 -0.384 2.782
H23 0.911 -0.530 2.151
H24 -0.035 0.979 2.260
H25 1.670 1.336 0.182
H26 2.600 2.275 -1.932

## COc1ccc(/C=C/N(C)C)cc1

C7=C8 E: C6 and N9 on opposite sides

atom x y z
C1 4.108 -2.881 1.806
O2 3.856 -2.152 0.623
C3 2.687 -1.453 0.574
C4 1.753 -1.402 1.601
C5 0.587 -0.655 1.431
C6 0.320 0.046 0.257
C7 -0.939 0.782 0.124
C8 -1.462 1.180 -1.050
N9 -2.597 1.952 -1.234
C10 -3.386 2.235 -0.059
C11 -3.385 1.615 -2.403
C12 1.294 -0.001 -0.753
C13 2.452 -0.741 -0.605
H14 3.334 -3.630 1.981
H15 5.064 -3.375 1.657
H16 4.172 -2.220 2.672
H17 1.911 -1.930 2.529
H18 -0.138 -0.630 2.234
H19 -1.467 0.988 1.045
H20 -0.971 0.918 -1.979
H21 -2.773 2.741 0.685
H22 -4.208 2.892 -0.336
H23 -3.802 1.324 0.394
H24 -2.727 1.488 -3.261
H25 -3.960 0.690 -2.266
H26 -4.080 2.426 -2.618
H27 1.155 0.567 -1.664
H28 3.199 -0.772 -1.385

## CCC(=O)SCCc1ccccc1

atom x y z
C1 2.569 3.058 2.879
C2 2.930 2.474 1.527
C3 1.986 1.373 1.100
O4 1.043 1.000 1.755
S5 2.401 0.666 -0.478
C6 1.042 -0.512 -0.628
C7 -0.265 0.140 -1.074
C8 -1.362 -0.886 -1.161
C9 -1.659 -1.514 -2.370
C10 -2.640 -2.497 -2.437
C11 -3.337 -2.866 -1.292
C12 -3.047 -2.244 -0.081
C13 -2.066 -1.263 -0.018
H14 2.610 2.298 3.656
H15 1.559 3.463 2.869
H16 3.260 3.858 3.139
H17 2.915 3.236 0.746
H18 3.941 2.061 1.526
H19 1.372 -1.258 -1.350
H20 0.919 -0.993 0.340
H21 -0.117 0.621 -2.041
H22 -0.532 0.912 -0.352
H23 -1.123 -1.225 -3.265
H24 -2.864 -2.970 -3.383
H25 -4.100 -3.629 -1.343
H26 -3.589 -2.523 0.813
H27 -1.842 -0.778 0.925

## CC(C)c1ccon1

atom x y z
C1 -0.034 -0.062 -1.883
C2 -0.290 -0.758 -0.549
C3 -1.760 -0.654 -0.151
C4 0.586 -0.188 0.521
C5 0.631 1.149 1.016
C6 1.592 1.101 1.966
O7 2.101 -0.134 2.063
N8 1.452 -0.951 1.137
H9 1.011 -0.151 -2.179
H10 -0.279 0.999 -1.818
H11 -0.653 -0.501 -2.664
H12 -0.020 -1.811 -0.639
H13 -1.947 -1.153 0.799
H14 -2.391 -1.111 -0.912
H15 -2.059 0.390 -0.050
H16 0.048 1.998 0.710
H17 2.011 1.835 2.632